Electron affinities of radicals, computed (gas phase, 298.15 K, machine-learned potential, ±1.8 kJ/mol):

radical	anion	electron affinity (kJ/mol)
[O]CCCC#CC1CO1	[O-]CCCC#CC1CO1	204
[O]CCC#CCS	[O-]CCC#CCS	207
[O]CCC#CCBr	[O-]CCC#CCBr	212
[O]CC#CCl	[O-]CC#CCl	219
[O]CC#CCc1ccc(C(F)(F)F)cc1	[O-]CC#CCc1ccc(C(F)(F)F)cc1	238
OCCC#CC[S]	OCCC#CC[S-]	245
[C]#CC#[N+][O-]	[C-]#CC#[N+][O-]	386